## Conformers of NN[C@@]1(B(O)O)[C@@H](CO)CN[C@@H]1C(=O)O, computed (isolated molecules, atoms numbered as in the SMILES, hydrogens last, ±0.4 kJ/mol)

| conformer | shape | relative energy (kJ/mol) |
| --- | --- | --- |
| 1 | H16-N1-N2-C3 52°; N1-N2-C3-B4 51°; N2-C3-B4-O5 169°; C3-B4-O5-H19 179°; C3-B4-O6-H20 -10°; hydrogen bond N2-H···O9 2.27 Å | 0.0 |
| 2 | H16-N1-N2-C3 -152°; N1-N2-C3-B4 172°; N2-C3-B4-O5 -26°; C3-B4-O5-H19 0°; C3-B4-O6-H20 175° | 4.1 |
| 3 | H16-N1-N2-C3 -166°; N1-N2-C3-B4 52°; N2-C3-B4-O5 156°; C3-B4-O5-H19 178°; C3-B4-O6-H20 -5°; hydrogen bond N2-H···O9 2.23 Å | 7.6 |
| 4 | H16-N1-N2-C3 -71°; N1-N2-C3-B4 178°; N2-C3-B4-O5 -19°; C3-B4-O5-H19 -179°; C3-B4-O6-H20 176° | 20.0 |
| 5 | H16-N1-N2-C3 -151°; N1-N2-C3-B4 -46°; N2-C3-B4-O5 141°; C3-B4-O5-H19 176°; C3-B4-O6-H20 -175° | 28.9 |